**Bond lengths and angles of OC[C@H]1CCC[C@H](Cl)CN1 (calculated, isolated molecules, atoms numbered as in the SMILES, hydrogens last)**

bond: length (Å)
O1-C2: 1.408
C2-C3: 1.523
C3-C4: 1.529
C4-C5: 1.527
C5-C6: 1.525
C6-C7: 1.518
C7-Cl8: 1.807
C7-C9: 1.529
C9-N10: 1.450
N10-C3: 1.465
O1-H11: 0.966
C2-H12: 1.098
C2-H13: 1.090
C3-H14: 1.092
C4-H15: 1.092
C4-H16: 1.095
C5-H17: 1.093
C5-H18: 1.090
C6-H19: 1.090
C6-H20: 1.095
C7-H21: 1.089
C9-H22: 1.093
C9-H23: 1.090
N10-H24: 1.010

angle: value (degrees)
O1-C2-C3: 111.2
C2-C3-C4: 110.3
C2-C3-N10: 107.9
C4-C3-N10: 116.9
C3-C4-C5: 114.9
C4-C5-C6: 113.0
C5-C6-C7: 115.9
C6-C7-Cl8: 109.5
C6-C7-C9: 116.2
Cl8-C7-C9: 108.3
C7-C9-N10: 115.9
C9-N10-C3: 118.1